# Enthalpies of homolysis of COc1ccc(C(=O)CCC(=O)[SiH3])cc1 (computed, gas phase, 298.15 K, ±0.6 kcal/mol)

bond: radicals formed | enthalpy of homolysis (kcal/mol)
C-O: [CH3] + [O]c1ccc(C(=O)CCC(=O)[SiH3])cc1 | 66.9
C-Si: COc1ccc(C(=O)CC[C]=O)cc1 + [SiH3] | 71.8
C-C: [CH2]CC(=O)c1ccc(OC)cc1 + O=[C][SiH3] | 77.0
C-C: [CH2]C(=O)c1ccc(OC)cc1 + [CH2]C(=O)[SiH3] | 79.4
C-C: COc1ccc([C]=O)cc1 + [CH2]CC(=O)[SiH3] | 85.7
Si-H: COc1ccc(C(=O)CCC(=O)[SiH2])cc1 + [H] | 89.4
C-H: COc1ccc(C(=O)C[CH]C(=O)[SiH3])cc1 + [H] | 91.1
C-H: COc1ccc(C(=O)[CH]CC(=O)[SiH3])cc1 + [H] | 92.4
C-H: [CH2]Oc1ccc(C(=O)CCC(=O)[SiH3])cc1 + [H] | 98.2
C-C: COc1cc[c]cc1 + O=[C]CCC(=O)[SiH3] | 102.1
C-O: C[O] + O=C([SiH3])CCC(=O)c1cc[c]cc1 | 103.2
C-H: COc1c[c]c(C(=O)CCC(=O)[SiH3])cc1 + [H] | 111.6
C-H: COc1[c]cc(C(=O)CCC(=O)[SiH3])cc1 + [H] | 112.6